Conformers (calculated, isolated molecules, atoms numbered as in the SMILES, hydrogens last, from a machine-learned potential, ±0.004 eV)

CP(C)/C=C/C=C\C=C/CO

| conformer | shape | relative energy (eV) |
| --- | --- | --- |
| 1 | C1-P2-C4-C5 130°; C4-C5-C6-C7 -180°; C6-C7-C8-C9 177°; C8-C9-C10-O11 123°; C9-C10-O11-H26 -56° | 0.000 |
| 2 | C1-P2-C4-C5 128°; C4-C5-C6-C7 -180°; C6-C7-C8-C9 -177°; C8-C9-C10-O11 -63°; C9-C10-O11-H26 -45° | 0.040 |
| 3 | C1-P2-C4-C5 132°; C4-C5-C6-C7 -178°; C6-C7-C8-C9 -178°; C8-C9-C10-O11 -136°; C9-C10-O11-H26 -173° | 0.046 |
| 4 | C1-P2-C4-C5 129°; C4-C5-C6-C7 173°; C6-C7-C8-C9 -50°; C8-C9-C10-O11 -133°; C9-C10-O11-H26 60° | 0.073 |
| 5 | C1-P2-C4-C5 127°; C4-C5-C6-C7 -166°; C6-C7-C8-C9 54°; C8-C9-C10-O11 -125°; C9-C10-O11-H26 71° | 0.074 |

O=[N+]([O-])[C@H]1CC[C@H](c2cccs2)C1

| conformer | shape | relative energy (eV) |
| --- | --- | --- |
| 1 | O1-N2-C4-C5 -65°; C6-C7-C8-C9 124° | 0.000 |
| 2 | O1-N2-C4-C5 -95°; C6-C7-C8-C9 125° | 0.022 |
| 3 | O1-N2-C4-C5 -64°; C6-C7-C8-C9 -55° | 0.033 |
| 4 | O1-N2-C4-C5 -70°; C6-C7-C8-C9 -78° | 0.037 |
| 5 | O1-N2-C4-C5 -95°; C6-C7-C8-C9 -44° | 0.064 |

O=[N+]([O-])[C@H]1CC[C@@H](c2cccs2)C1

| conformer | shape | relative energy (eV) |
| --- | --- | --- |
| 1 | O1-N2-C4-C5 -55°; C6-C7-C8-C9 -124° | 0.000 |
| 2 | O1-N2-C4-C5 -79°; C6-C7-C8-C9 59° | 0.010 |
| 3 | O1-N2-C4-C5 118°; C6-C7-C8-C9 61° | 0.013 |
| 4 | O1-N2-C4-C5 117°; C6-C7-C8-C9 89° | 0.024 |
| 5 | O1-N2-C4-C5 -58°; C6-C7-C8-C9 -119° | 0.059 |

C=C(CO/C=C/[C@H]1CO1)C(F)(F)F

| conformer | shape | relative energy (eV) |
| --- | --- | --- |
| 1 | C1-C2-C3-O4 -2°; C2-C3-O4-C5 180°; C3-O4-C5-C6 0°; C5-C6-C7-C8 -75°; C1-C2-C10-F11 117° | 0.000 |
| 2 | C1-C2-C3-O4 -14°; C2-C3-O4-C5 -79°; C3-O4-C5-C6 3°; C5-C6-C7-C8 -74°; C1-C2-C10-F11 -6° | 0.016 |
| 3 | C1-C2-C3-O4 -1°; C2-C3-O4-C5 -179°; C3-O4-C5-C6 0°; C5-C6-C7-C8 38°; C1-C2-C10-F11 -120° | 0.043 |
| 4 | C1-C2-C3-O4 -10°; C2-C3-O4-C5 -81°; C3-O4-C5-C6 5°; C5-C6-C7-C8 35°; C1-C2-C10-F11 -5° | 0.060 |
| 5 | C1-C2-C3-O4 0°; C2-C3-O4-C5 179°; C3-O4-C5-C6 175°; C5-C6-C7-C8 -72°; C1-C2-C10-F11 120° | 0.077 |

CC(=O)c1snnc1[C@H](O)[C@H]1CCC[C@@H]2CC[C@@H]21

| conformer | shape | relative energy (eV) |
| --- | --- | --- |
| 1 | C1-C2-C4-S5 -10°; N7-C8-C9-O10 48°; C8-C9-O10-H23 -50°; C8-C9-C11-C12 -179° | 0.000 |
| 2 | C1-C2-C4-S5 -4°; N7-C8-C9-O10 -130°; C8-C9-O10-H23 -65°; C8-C9-C11-C12 -171°; hydrogen bond O10-H···O3 1.90 Å | 0.028 |
| 3 | C1-C2-C4-S5 -10°; N7-C8-C9-O10 49°; C8-C9-O10-H23 -52°; C8-C9-C11-C12 172° | 0.069 |
| 4 | C1-C2-C4-S5 1°; N7-C8-C9-O10 40°; C8-C9-O10-H23 -50°; C8-C9-C11-C12 -60° | 0.087 |

CO[C@H]1[C@H](O)[C@@H](O)[C@H]1/C(=N\c1ncc[nH]1)Sc1n[nH]c(CCO)n1

| conformer | shape | relative energy (eV) |
| --- | --- | --- |
| 1 | C1-O2-C3-C4 178°; C3-C4-O5-H30 93°; C4-C6-O7-H32 47°; C6-C8-C9-N10 54°; C9-N10-C11-N12 -59°; hydrogen bond O7-H···N12 1.81 Å; hydrogen bond N19-H···O23 2.22 Å | 0.000 |
| 2 | C1-O2-C3-C4 70°; C3-C4-O5-H30 -175°; C4-C6-O7-H32 48°; C6-C8-C9-N10 52°; C9-N10-C11-N12 -74°; hydrogen bond O7-H···N12 1.80 Å; hydrogen bond N19-H···O23 2.20 Å | 0.150 |
| 3 | C1-O2-C3-C4 174°; C3-C4-O5-H30 82°; C4-C6-O7-H32 -70°; C6-C8-C9-N10 -152°; C9-N10-C11-N12 -23°; hydrogen bond N19-H···O23 2.23 Å | 0.174 |